Deprotonation enthalpies (calculated, isolated molecules, 298.15 K, from a machine-learned potential, ±0.019 eV):

**C=C=CCS(C)(=O)=O**

ion formed	atom	deprotonation enthalpy (eV)
C=C=C[CH-]S(C)(=O)=O	C	15.407
C=C=CCS([CH2-])(=O)=O	C	15.805

**C=C=CCS(C)=O**

ion formed	atom	deprotonation enthalpy (eV)
C=C=C[CH-]S(C)=O	C	15.750
C=C=CCS([CH2-])=O	C	16.167

**C=C=CC[N+](=O)[O-]**

ion formed	atom	deprotonation enthalpy (eV)
C=C=C[CH-][N+](=O)[O-]	C	14.879